**Heats of reaction (calculated, gas phase, 298.15 K, ±3 kJ/mol)**

reaction                                                                                               heat of reaction (kJ/mol)
Fc1cccc(NCBr)c1 + chlorine (ClCl) ⇌ Fc1cccc(NC(Cl)Br)c1 + hydrogen chloride (Cl)                       -103.0
Fc1cccc(NCBr)c1 + chlorine (ClCl) ⇌ Fc1cc(NCBr)ccc1Cl + hydrogen chloride (Cl)                         -109.8
Fc1cccc(NCBr)c1 + nitric acid (O[N+](=O)[O-]) ⇌ O=[N+]([O-])c1ccc(NCBr)cc1F + water (O)                -100.0
Fc1cccc(NCBr)c1 + nitric acid (O[N+](=O)[O-]) ⇌ O=[N+]([O-])c1c(F)cccc1NCBr + water (O)                -99.6
Fc1cccc(NCCc2ccccc2)c1 + chlorine (ClCl) ⇌ Fc1cccc(NC(Cl)Cc2ccccc2)c1 + hydrogen chloride (Cl)         -140.5
Fc1cccc(NCCc2ccccc2)c1 + nitric acid (O[N+](=O)[O-]) ⇌ O=[N+]([O-])c1ccc(NCCc2ccccc2)cc1F + water (O)  -106.1
Fc1cccc(NCCc2ccccc2)c1 + chlorine (ClCl) ⇌ Fc1cccc(NCC(Cl)c2ccccc2)c1 + hydrogen chloride (Cl)         -124.5
Fc1cccc(NCCc2ccccc2)c1 + methane (C) ⇌ CCNc1cccc(F)c1 + toluene (Cc1ccccc1)                            17.4
Fc1cccc(NCS)c1 + nitric acid (O[N+](=O)[O-]) ⇌ O=[N+]([O-])c1cc(F)cc(NCS)c1 + water (O)                -123.0
Fc1cccc(NCS)c1 + nitric acid (O[N+](=O)[O-]) ⇌ O=[N+]([O-])c1ccc(F)cc1NCS + water (O)                  -130.1
Fc1cccc(NCS)c1 + chlorine (ClCl) ⇌ Fc1ccc(Cl)c(NCS)c1 + hydrogen chloride (Cl)                         -123.7
Fc1cccc(NCS)c1 + chlorine (ClCl) ⇌ Fc1cc(NCS)ccc1Cl + hydrogen chloride (Cl)                           -110.0
N#CCNc1cccc(Br)c1 + chlorine (ClCl) ⇌ N#CCNc1cc(Cl)cc(Br)c1 + hydrogen chloride (Cl)                   -119.6
N#CCNc1cccc(Br)c1 + chlorine (ClCl) ⇌ N#CC(Cl)Nc1cccc(Br)c1 + hydrogen chloride (Cl)                   -112.7
N#CCNc1cccc(Br)c1 + methane (C) ⇌ hydrogen cyanide (C#N) + CCNc1cccc(Br)c1                             21.4
N#CCNc1cccc(Br)c1 + chlorine (ClCl) ⇌ N#CCNc1cc(Br)ccc1Cl + hydrogen chloride (Cl)                     -124.2